Reaction energies, computed (isolated molecules, 298.15 K, machine-learned potential, ±0.6 kcal/mol)

| reaction | type | reaction enthalpy (kcal/mol) | Gibbs energy of reaction (kcal/mol) |
| --- | --- | --- | --- |
| CC=CC(=O)CCO + water (O) = CC=CC(O)(O)CCO | hydration of the carbonyl group | -2.7 | 8.9 |
| CC=CC(=O)CCO + methane (C) = CC=CC + O=CCCO | exchange of groups with methane | 11.5 | 9.7 |
| CC=CC(=O)CCO + hydrogen bromide (Br) = CCC(Br)C(=O)CCO | addition of hydrogen bromide to the C=C bond | -13.0 | -2.2 |
| CC=CC(=O)CCO + hydrogen cyanide (C#N) = CC=CC(O)(C#N)CCO | addition of hydrogen cyanide to the carbonyl group | -6.2 | 5.0 |
| CNCOc1nnno1 + chlorine (ClCl) = ClCNCOc1nnno1 + hydrogen chloride (Cl) | chlorination of a saturated carbon | -29.0 | -28.3 |
| CNCOc1nnno1 + chlorine (ClCl) = CNC(Cl)Oc1nnno1 + hydrogen chloride (Cl) | chlorination of a saturated carbon | -25.9 | -25.1 |
| C#Cc1csc(C(C)C)n1 + chlorine (ClCl) = C#Cc1nc(C(C)C)sc1Cl + hydrogen chloride (Cl) | chlorination of the aromatic ring | -24.3 | -23.9 |
| C#Cc1csc(C(C)C)n1 + chlorine (ClCl) = C#Cc1csc(C(C)(C)Cl)n1 + hydrogen chloride (Cl) | chlorination of a saturated carbon | -31.2 | -30.0 |
| C#Cc1csc(C(C)C)n1 + methane (C) = C#Cc1csc(CC)n1 + ethane (CC) | exchange of groups with methane | 4.4 | 3.3 |
| C#Cc1csc(C(C)C)n1 + hydrogen ([H][H]) = C=Cc1csc(C(C)C)n1 | hydrogenation of the C#C bond to C=C | -44.1 | -35.1 |
| COC(=O)c1cc(O)cc(CN)c1 + water (O) = methanol (CO) + NCc1cc(O)cc(C(=O)O)c1 | hydrolysis of the C(=O)-O bond | 4.9 | 3.6 |
| COC(=O)c1cc(O)cc(CN)c1 + chlorine (ClCl) = NCc1cc(O)cc(C(=O)OCCl)c1 + hydrogen chloride (Cl) | chlorination of a saturated carbon | -26.8 | -26.3 |
| COC(=O)c1cc(O)cc(CN)c1 + nitric acid (O[N+](=O)[O-]) = COC(=O)c1cc(O)c([N+](=O)[O-])c(CN)c1 + water (O) | nitration of the aromatic ring with nitric acid | -29.0 | -26.5 |
| COC(=O)c1cc(O)cc(CN)c1 + methane (C) = methyl formate (COC=O) + Cc1cc(O)cc(CN)c1 | exchange of groups with methane | 9.8 | 6.9 |